Computed positions (Å), relaxed molecules. Atoms in no particular order

atom x y z
H1 -0.579 -2.344 -1.358
C2 1.577 1.199 -1.205
C3 0.278 -0.275 0.163
C4 -1.573 0.633 1.660
H5 0.714 1.255 -1.867
F6 -1.910 1.700 2.431
N7 0.499 -1.553 0.779
H8 -0.108 -1.691 1.573
H9 1.461 -1.620 1.074
F10 -1.612 -0.461 2.480
H11 2.483 1.119 -1.799
H12 0.432 -1.230 -2.295
H13 -0.218 1.780 0.559
H14 1.630 2.105 -0.600
C15 -0.531 -1.353 -1.800
H16 -1.332 -1.220 -2.520
H17 0.514 0.933 1.931
O18 -0.728 -0.348 -0.813
C19 -0.189 0.839 1.105
H20 -2.335 0.501 0.897
O21 1.531 0.035 -0.398

Bonds of each atom but hydrogen, with their lengths:
C2: H5 1.089, H11 1.086, H14 1.091, O21 1.417
C3: N7 1.436, O18 1.404, C19 1.532, O21 1.407
C4: F6 1.359, F10 1.368, C19 1.505, H20 1.086
F6: C4 1.359
N7: C3 1.436, H8 1.009, H9 1.008
F10: C4 1.368
C15: H1 1.086, H12 1.090, H16 1.085, O18 1.422
O18: C3 1.404, C15 1.422
C19: C3 1.532, C4 1.505, H13 1.088, H17 1.089
O21: C2 1.417, C3 1.407

SMILES: COC(N)(CC(F)F)OC

Atoms in the order of the SMILES: C15, O18, C3, N7, C19, C4, F10, F6, O21, C2

atom x y z
C1 0.652 1.145 -0.577
C2 0.162 -0.034 -0.198
H3 0.447 -0.959 -0.682
N4 -0.758 -0.087 0.868
H5 0.382 2.076 -0.106
N6 -1.160 -1.221 1.158
Br7 1.877 1.277 -1.985
N8 -1.602 -2.198 1.522

Bonds of each atom but hydrogen, with their lengths:
C1: C2 1.332, H5 1.078, Br7 1.871
C2: C1 1.332, H3 1.082, N4 1.409
N4: C2 1.409, N6 1.238
N6: N4 1.238, N8 1.132
Br7: C1 1.871
N8: N6 1.132

Double bonds: C1=C2, N4=N6, N6=N8

SMILES: [N-]=[N+]=N/C=C/Br

Atoms in the order of the SMILES: N8, N6, N4, C2, C1, Br7

atom x y z
H1 -0.695 -1.883 -1.387
O2 -3.170 -0.451 0.035
C3 1.172 -0.681 0.041
H4 3.057 -0.386 1.018
C5 0.028 -0.079 -0.479
H6 -2.603 -2.154 1.431
H7 -0.997 1.778 -0.799
C8 -1.080 -0.914 -1.078
C9 -0.106 1.307 -0.405
C10 2.172 0.092 0.620
C11 -2.173 -1.117 -0.060
H12 1.276 -1.756 -0.007
O13 -1.888 -2.131 0.783
C14 0.895 2.080 0.173
H15 -1.521 -0.408 -1.932
C16 2.036 1.473 0.686
H17 0.783 3.154 0.221
H18 2.815 2.075 1.135

Bonds of each atom but hydrogen, with their lengths:
O2: C11 1.203
C3: C5 1.393, C10 1.390, H12 1.081
C5: C3 1.393, C8 1.511, C9 1.394
C8: H1 1.088, C5 1.511, C11 1.507, H15 1.086
C9: C5 1.394, H7 1.082, C14 1.391
C10: C3 1.390, H4 1.082, C16 1.389
C11: O2 1.203, C8 1.507, O13 1.349
O13: H6 0.965, C11 1.349
C14: C9 1.391, C16 1.391, H17 1.081
C16: C10 1.389, C14 1.391, H18 1.082

Double bond: O2=C11
Aromatic bonds: C3:C5, C3:C10, C5:C9, C9:C14, C10:C16, C14:C16

SMILES: O=C(O)Cc1ccccc1

Atoms in the order of the SMILES: O2, C11, O13, C8, C5, C3, C10, C16, C14, C9

atom x y z
O1 3.188 4.394 -1.189
H2 -2.204 -0.178 -1.252
H3 -2.094 -3.257 -0.970
C4 -2.627 -0.633 -0.358
C5 -2.247 -2.194 1.555
B6 2.714 3.317 -0.505
H7 3.182 2.016 -2.247
O8 1.678 1.099 -1.281
H9 -2.922 0.164 0.327
H10 -3.525 -1.181 -0.645
H11 -3.137 -2.763 1.288
H12 -2.539 -1.425 2.271
H13 -0.670 -0.013 1.458
C14 -1.219 -2.679 -0.670
C15 1.249 0.578 -0.147
H16 1.955 2.626 1.117
C17 -1.626 -1.577 0.304
H18 -0.506 -3.363 -0.207
H19 -1.549 -2.873 2.048
H20 0.329 -1.456 1.231
O21 0.208 -0.199 -0.404
O22 1.721 0.772 0.954
C23 2.893 1.897 -1.208
C24 -0.401 -0.801 0.755
H25 3.662 1.308 -0.704
O26 2.156 3.482 0.716
H27 -0.762 -2.261 -1.565
H28 3.098 5.200 -0.676

Bonds of each atom but hydrogen, with their lengths:
O1: B6 1.361, H28 0.960
C4: H2 1.089, H9 1.092, H10 1.090, C17 1.527
C5: H11 1.090, H12 1.091, C17 1.527, H19 1.091
B6: O1 1.361, C23 1.595, O26 1.353
O8: C15 1.320, C23 1.455
C14: H3 1.091, C17 1.526, H18 1.091, H27 1.088
C15: O8 1.320, O21 1.324, O22 1.214
C17: C4 1.527, C5 1.527, C14 1.526, C24 1.519
O21: C15 1.324, C24 1.441
O22: C15 1.214
C23: B6 1.595, H7 1.085, O8 1.455, H25 1.092
C24: H13 1.090, C17 1.519, H20 1.090, O21 1.441
O26: B6 1.353, H16 0.966

Double bond: C15=O22

SMILES: CC(C)(C)COC(=O)OCB(O)O

Atoms in the order of the SMILES: C5, C17, C14, C4, C24, O21, C15, O22, O8, C23, B6, O26, O1

atom x y z
H1 2.585 -2.496 0.203
C2 1.466 -1.160 -0.921
C3 -2.083 1.757 0.441
O4 0.526 -0.204 -1.110
H5 0.534 0.597 0.794
H6 -2.786 2.516 0.142
Cl7 -2.264 1.242 2.080
H8 -0.679 -0.653 0.506
C9 -1.151 1.250 -0.357
C10 1.811 -1.746 0.226
H11 1.357 -1.512 1.175
H12 -1.084 1.618 -1.372
C13 -0.171 0.204 0.053
H14 1.937 -1.413 -1.859

Bonds of each atom but hydrogen, with their lengths:
C2: O4 1.354, C10 1.333, H14 1.080
C3: H6 1.077, Cl7 1.728, C9 1.328
O4: C2 1.354, C13 1.416
Cl7: C3 1.728
C9: C3 1.328, H12 1.082, C13 1.491
C10: H1 1.078, C2 1.333, H11 1.078
C13: O4 1.416, H5 1.096, H8 1.094, C9 1.491

Double bonds: C2=C10, C3=C9

SMILES: C=COC/C=C\Cl

Atoms in the order of the SMILES: C10, C2, O4, C13, C9, C3, Cl7

atom x y z
C1 -0.075 0.831 -0.264
P2 0.207 2.437 0.495
C3 -0.348 -1.797 -1.416
H4 1.529 -3.372 -0.367
N5 0.710 -1.466 -0.489
H6 -2.220 2.724 0.192
C7 -1.509 2.857 1.010
H8 -0.327 -1.104 -2.256
H9 1.507 -0.060 0.795
H10 -0.557 3.321 -1.672
H11 0.290 4.549 -0.710
H12 -0.875 0.710 -0.990
C13 0.727 -0.205 0.054
H14 -0.185 -2.805 -1.794
Cl15 1.060 -4.366 2.292
H16 -0.607 -3.415 0.944
H17 0.084 -2.237 2.076
C18 0.315 -3.032 1.372
C19 1.272 -2.544 0.294
H20 -1.547 3.895 1.341
H21 1.214 3.296 -1.544
H22 2.194 -2.196 0.761
H23 -1.806 2.223 1.843
C24 0.289 3.499 -1.006
H25 -1.342 -1.744 -0.959

Bonds of each atom but hydrogen, with their lengths:
C1: P2 1.799, H12 1.087, C13 1.348
P2: C1 1.799, C7 1.840, C24 1.841
C3: N5 1.445, H8 1.089, H14 1.089, H25 1.095
N5: C3 1.445, C13 1.373, C19 1.446
C7: P2 1.840, H6 1.092, H20 1.090, H23 1.088
C13: C1 1.348, N5 1.373, H9 1.086
Cl15: C18 1.784
C18: Cl15 1.784, H16 1.086, H17 1.087, C19 1.522
C19: H4 1.090, N5 1.446, C18 1.522, H22 1.091
C24: P2 1.841, H10 1.091, H11 1.091, H21 1.089

Double bond: C1=C13

SMILES: CN(/C=C/P(C)C)CCCl

Atoms in the order of the SMILES: C3, N5, C13, C1, P2, C24, C7, C19, C18, Cl15